Deprotonation enthalpies, calculated (isolated molecules, 298.15 K, ±0.5 kcal/mol):

**C#CCOCC(C)(C)C**

| ion formed | atom | deprotonation enthalpy (kcal/mol) |
| --- | --- | --- |
| [C-]#CCOCC(C)(C)C | C | 373.5 |

**CCC=COC(C)=O**

| ion formed | atom | deprotonation enthalpy (kcal/mol) |
| --- | --- | --- |
| [CH2-]C(=O)OC=CCC | C | 363.6 |

**NCc1cc(F)n[nH]1**

| ion formed | atom | deprotonation enthalpy (kcal/mol) |
| --- | --- | --- |
| NCc1cc(F)n[n-]1 | N | 346.3 |
| [NH-]Cc1cc(F)n[nH]1 | N | 376.6 |

**NCCCCC(=O)O**

| ion formed | atom | deprotonation enthalpy (kcal/mol) |
| --- | --- | --- |
| NCCCCC(=O)[O-] | O | 340.4 |
| NCCC[CH-]C(=O)O | C | 367.0 |

**CCCC(=O)C(N)=O**

| ion formed | atom | deprotonation enthalpy (kcal/mol) |
| --- | --- | --- |
| CC[CH-]C(=O)C(N)=O | C | 352.3 |
| CCCC(=O)C([NH-])=O | N | 355.6 |

**C=CC=NS(C)=O**

| ion formed | atom | deprotonation enthalpy (kcal/mol) |
| --- | --- | --- |
| C=CC=NS([CH2-])=O | C | 374.7 |

**OCC(Cl)CCl**

| ion formed | atom | deprotonation enthalpy (kcal/mol) |
| --- | --- | --- |
| [O-]CC(Cl)CCl | O | 360.1 |